Torsional profiles of C#CC(=C=O)CCl, calculated (gas phase, the rest relaxed at each angle, atoms numbered as in the SMILES, hydrogens last, machine-learned potential, ±0.1 kcal/mol)

C2-C3-C6-Cl7 angle (degrees)	energy (kcal/mol)
0	5.3
30	3.0
60	0.3
90	0.4
120	1.6
150	1.4
180	0.8
210	1.4
240	1.6
270	0.4
300	0.3
330	3.0